# Proton affinities, computed (gas phase, 298.15 K, ±0.5 kcal/mol)

## CN(C)CC(N)CO

{"ion_formed": "C[NH+](C)CC(N)CO", "atom": "N", "proton_affinity_kcal_per_mol": 237.5}
{"ion_formed": "CN(C)CC([NH3+])CO", "atom": "N", "proton_affinity_kcal_per_mol": 231.2}

## Cc1ccc(C=CC(O)CO)cc1

{"ion_formed": "Cc1ccc(C=CC([OH2+])CO)cc1", "atom": "O", "proton_affinity_kcal_per_mol": 201.9}
{"ion_formed": "Cc1ccc(C=CC(O)C[OH2+])cc1", "atom": "O", "proton_affinity_kcal_per_mol": 200.3}

## C#CCC(=O)C=CCC(C)(C)C

{"ion_formed": "C#CCC(=[OH+])C=CCC(C)(C)C", "atom": "O", "proton_affinity_kcal_per_mol": 209.4}

## CC(=O)Nc1ccc(N)c(Cl)c1

{"ion_formed": "CC(=[OH+])Nc1ccc(N)c(Cl)c1", "atom": "O", "proton_affinity_kcal_per_mol": 215.3}
{"ion_formed": "CC(=O)Nc1ccc([NH3+])c(Cl)c1", "atom": "N", "proton_affinity_kcal_per_mol": 212.0}

## COc1cc(S(N)(=O)=O)ccn1

{"ion_formed": "COc1cc(S(N)(=O)=O)cc[nH+]1", "atom": "N", "proton_affinity_kcal_per_mol": 218.4}
{"ion_formed": "COc1cc(S(N)(=O)=[OH+])ccn1", "atom": "O", "proton_affinity_kcal_per_mol": 191.1}
{"ion_formed": "C[OH+]c1cc(S(N)(=O)=O)ccn1", "atom": "O", "proton_affinity_kcal_per_mol": 182.1}